# Calculated tautomeric equilibria (gas phase, 298.15 K, from a machine-learned potential, ±3 kJ/mol)

tautomer A: tautomer B | ΔH (A to B) (kJ/mol) | ΔG (A to B) (kJ/mol)
C#Cc1cc(C(N)=O)cc(C(=O)O)c1: C#Cc1cc(C(=N)O)cc(C(=O)O)c1 | 49 | 50